Enthalpies of isomers of C12H10FN3O, computed (gas phase, 298.15 K, machine-learned potential, ±3 kJ/mol)

| isomer | ΔH relative to the lowest isomer listed (kJ/mol) |
| --- | --- |
| C[C@H](F)c1ncncc1C(=O)c1ccccn1 | 116.5 |
| CC(=O)Nc1nccc(-c2ccc(F)cc2)n1 | 10.8 |
| CC(=O)Nc1ccnc(-c2ccc(F)cc2)n1 | 0.0 |